## Computed conformers (isolated molecules, atoms numbered as in the SMILES, hydrogens last, machine-learned potential, ±0.4 kJ/mol)

### N[C@@H]1CCC[C@H]([N+](=O)[O-])O1

conformer: shape | relative energy (kJ/mol)
1: H11-N1-C2-C3 60°; C5-C6-N7-O8 80°; N1 on C2 equatorial; N7 on C6 equatorial | 0.00
2: H11-N1-C2-C3 -176°; C5-C6-N7-O8 82°; hydrogen bond N1-H···O9 2.21 Å | 2.92
3: H11-N1-C2-C3 180°; C5-C6-N7-O8 -110° | 5.54
4: H11-N1-C2-C3 -55°; C5-C6-N7-O8 -171°; N1 on C2 axial; N7 on C6 axial | 7.24
5: H11-N1-C2-C3 -53°; C5-C6-N7-O8 80°; N1 on C2 equatorial; N7 on C6 equatorial | 17.38

### N[C@@H]1CCCCO1

1: H8-N1-C2-C3 178°; N1 on C2 equatorial | 0.00
2: H8-N1-C2-C3 -177°; N1 on C2 equatorial | 15.05
3: H8-N1-C2-C3 -66°; N1 on C2 equatorial | 18.16
4: H8-N1-C2-C3 178° | 22.89
5: H8-N1-C2-C3 180° | 27.53

### NC[C@@H]1CCC[C@H](C(=O)O)O1

1: H12-N1-C2-C3 -180°; N1-C2-C3-C4 -173°; C6-C7-C8-O9 60°; C7-C8-O10-H24 -1°; C2 on C3 equatorial; C8 on C7 equatorial; hydrogen bond O10-H···O11 1.89 Å | 0.00
2: H12-N1-C2-C3 63°; N1-C2-C3-C4 -177°; C6-C7-C8-O9 62°; C7-C8-O10-H24 -1°; C2 on C3 equatorial; C8 on C7 equatorial; hydrogen bond O10-H···O11 1.90 Å | 0.68
3: H12-N1-C2-C3 -177°; N1-C2-C3-C4 57°; C6-C7-C8-O9 54°; C7-C8-O10-H24 0°; C2 on C3 equatorial; C8 on C7 equatorial; hydrogen bond O10-H···O11 1.89 Å | 2.08
4: H12-N1-C2-C3 165°; N1-C2-C3-C4 -66°; C6-C7-C8-O9 58°; C7-C8-O10-H24 -1°; C2 on C3 equatorial; C8 on C7 equatorial; hydrogen bond O10-H···O11 1.89 Å | 3.26
5: H12-N1-C2-C3 -58°; N1-C2-C3-C4 -65°; C6-C7-C8-O9 57°; C7-C8-O10-H24 0°; C2 on C3 equatorial; C8 on C7 equatorial; hydrogen bond O10-H···O11 1.89 Å | 4.67

### NC[C@@H]1CCC[C@H](C(F)(F)F)O1

1: H13-N1-C2-C3 -178°; N1-C2-C3-C4 -176°; C6-C7-C8-F9 -59°; C2 on C3 equatorial; C8 on C7 equatorial | 0.00
2: H13-N1-C2-C3 64°; N1-C2-C3-C4 180°; C6-C7-C8-F9 -59°; C2 on C3 equatorial; C8 on C7 equatorial | 1.00
3: H13-N1-C2-C3 -179°; N1-C2-C3-C4 59°; C6-C7-C8-F9 179°; C2 on C3 equatorial; C8 on C7 equatorial | 2.26
4: H13-N1-C2-C3 -65°; N1-C2-C3-C4 63°; C6-C7-C8-F9 -60°; C2 on C3 equatorial; C8 on C7 equatorial | 4.04
5: H13-N1-C2-C3 79°; N1-C2-C3-C4 -63°; C6-C7-C8-F9 -60°; C2 on C3 equatorial; C8 on C7 equatorial | 6.01

### NC[C@@H]1CCC[C@@H](C(N)=O)O1

1: H12-N1-C2-C3 180°; N1-C2-C3-C4 60°; C6-C7-C8-N9 153°; C7-C8-N9-H24 175°; C2 on C3 equatorial; C8 on C7 axial | 0.00
2: H12-N1-C2-C3 62°; N1-C2-C3-C4 -65°; C6-C7-C8-N9 155°; C7-C8-N9-H24 174°; C2 on C3 equatorial; C8 on C7 axial | 3.31
3: H12-N1-C2-C3 163°; N1-C2-C3-C4 176°; C6-C7-C8-N9 123°; C7-C8-N9-H24 -3°; hydrogen bond N9-H···N1 2.29 Å | 4.22
4: H12-N1-C2-C3 -158°; N1-C2-C3-C4 -170°; C6-C7-C8-N9 130°; C7-C8-N9-H24 -2° | 7.48
5: H12-N1-C2-C3 61°; N1-C2-C3-C4 -178°; C6-C7-C8-N9 -60°; C7-C8-N9-H24 -14°; C2 on C3 equatorial; C8 on C7 axial | 14.31

### NC[C@@H]1CCC[C@@H](Cc2ccccc2)O1

1: H16-N1-C2-C3 -55°; N1-C2-C3-C4 -179°; C6-C7-C8-C9 -169°; C7-C8-C9-C10 -79°; C2 on C3 axial; C8 on C7 equatorial | 0.00
2: H16-N1-C2-C3 63°; N1-C2-C3-C4 -179°; C6-C7-C8-C9 177°; C7-C8-C9-C10 68°; C2 on C3 equatorial; C8 on C7 axial | 1.90
3: H16-N1-C2-C3 64°; N1-C2-C3-C4 -179°; C6-C7-C8-C9 -68°; C7-C8-C9-C10 103°; C2 on C3 equatorial; C8 on C7 axial | 2.08
4: H16-N1-C2-C3 -49°; N1-C2-C3-C4 178°; C6-C7-C8-C9 -66°; C7-C8-C9-C10 104°; C2 on C3 axial; C8 on C7 equatorial | 3.78
5: H16-N1-C2-C3 -49°; N1-C2-C3-C4 179°; C6-C7-C8-C9 53°; C7-C8-C9-C10 74°; C2 on C3 axial; C8 on C7 equatorial | 5.96